# Effects of one substituent, calculated (isolated molecules)

## Length of the B-C bond

substituent,molecule,length of the B-C bond (Å)
methylsulfonyl,CS(=O)(=O)BCCF,1.546
H,BCCF,1.557
fluoro,FBCCF,1.560
aminomethyl,NCBCCF,1.563
4-methoxyphenyl,COc1ccc(BCCF)cc1,1.572
4-aminophenyl,Nc1ccc(BCCF)cc1,1.574
acetamido,CC(=O)NBCCF,1.574

## Length of the C-C bond

substituent,molecule,length of the C-C bond (Å)
chloro,CP(C)CC(=N)Cl,1.488
H,CP(C)CC=N,1.490
difluoromethyl,CP(C)CC(=N)C(F)F,1.494
silyl,CP(C)CC(=N)[SiH3],1.501
4-chlorophenyl,CP(C)CC(=N)c1ccc(Cl)cc1,1.502
4-methylphenyl,Cc1ccc(C(=N)CP(C)C)cc1,1.503
4-cyanophenyl,CP(C)CC(=N)c1ccc(C#N)cc1,1.504
amino,CP(C)CC(=N)N,1.505
tert-butyl,CP(C)CC(=N)C(C)(C)C,1.507

## Length of the C:N bond

substituent,molecule,length of the C:N bond (Å)
nitro,NCc1cc([N+](=O)[O-])no1,1.304
H,NCc1ccno1,1.306
isopropyl,CC(C)c1cc(CN)on1,1.308
tert-butyl,CC(C)(C)c1cc(CN)on1,1.308
methoxy,COc1cc(CN)on1,1.309
amino,NCc1cc(N)no1,1.309
carbamoyl,NCc1cc(C(N)=O)no1,1.310
phenyl,NCc1cc(-c2ccccc2)no1,1.313
4-cyanophenyl,N#Cc1ccc(-c2cc(CN)on2)cc1,1.313
vinyl,C=Cc1cc(CN)on1,1.314
cyano,N#Cc1cc(CN)on1,1.315
dimethylamino,CN(C)c1cc(CN)on1,1.316